## Bond dissociation enthalpy by substituent, calculated (gas phase, 298.15 K, machine-learned potential, ±1.9 kJ/mol)

substituent: molecule, product, bond dissociation enthalpy (kJ/mol)
- vinyl: C=CCC(C)CC(=O)O, C=C[CH]C(C)CC(=O)O + [H], 362
- phenyl: CC(CC(=O)O)Cc1ccccc1, CC([CH]c1ccccc1)CC(=O)O + [H], 374
- ethynyl: C#CCC(C)CC(=O)O, C#C[CH]C(C)CC(=O)O + [H], 377
- formyl: CC(CC=O)CC(=O)O, CC([CH]C=O)CC(=O)O + [H], 383
- acetamido: CC(=O)NCC(C)CC(=O)O, CC(=O)N[CH]C(C)CC(=O)O + [H], 385
- amino: CC(CN)CC(=O)O, CC([CH]N)CC(=O)O + [H], 388
- acetyl: CC(=O)CC(C)CC(=O)O, CC(=O)[CH]C(C)CC(=O)O + [H], 389
- dimethylamino: CC(CC(=O)O)CN(C)C, CC([CH]N(C)C)CC(=O)O + [H], 390
- hydroxy: CC(CO)CC(=O)O, CC([CH]O)CC(=O)O + [H], 391
- cyano: CC(CC#N)CC(=O)O, CC([CH]C#N)CC(=O)O + [H], 393
- methylthio: CSCC(C)CC(=O)O, CS[CH]C(C)CC(=O)O + [H], 394
- mercapto: CC(CS)CC(=O)O, CC([CH]S)CC(=O)O + [H], 395
- methoxycarbonyl: COC(=O)CC(C)CC(=O)O, COC(=O)[CH]C(C)CC(=O)O + [H], 396
- carboxy: CC(CC(=O)O)CC(=O)O, CC([CH]C(=O)O)CC(=O)O + [H], 398
- methoxy: COCC(C)CC(=O)O, CO[CH]C(C)CC(=O)O + [H], 401
- carbamoyl: CC(CC(N)=O)CC(=O)O, CC([CH]C(N)=O)CC(=O)O + [H], 401
- cyclopropyl: CC(CC(=O)O)CC1CC1, CC([CH]C1CC1)CC(=O)O + [H], 406
- nitro: CC(CC(=O)O)C[N+](=O)[O-], CC([CH][N+](=O)[O-])CC(=O)O + [H], 407
- hydroxymethyl: CC(CCO)CC(=O)O, CC([CH]CO)CC(=O)O + [H], 408
- tert-butyl: CC(CC(=O)O)CC(C)(C)C, CC([CH]C(C)(C)C)CC(=O)O + [H], 409
- chloro: CC(CCl)CC(=O)O, CC([CH]Cl)CC(=O)O + [H], 412
- acetoxy: CC(=O)OCC(C)CC(=O)O, CC(=O)O[CH]C(C)CC(=O)O + [H], 412
- methyl: CCC(C)CC(=O)O, C[CH]C(C)CC(=O)O + [H], 414
- benzyl: CC(CCc1ccccc1)CC(=O)O, CC([CH]Cc1ccccc1)CC(=O)O + [H], 414
- aminomethyl: CC(CCN)CC(=O)O, CC([CH]CN)CC(=O)O + [H], 415
- isopropyl: CC(C)CC(C)CC(=O)O, CC(C)[CH]C(C)CC(=O)O + [H], 416
- bromo: CC(CBr)CC(=O)O, CC([CH]Br)CC(=O)O + [H], 416
- ethyl: CCCC(C)CC(=O)O, CC[CH]C(C)CC(=O)O + [H], 417
- methylsulfonyl: CC(CC(=O)O)CS(C)(=O)=O, CC([CH]S(C)(=O)=O)CC(=O)O + [H], 421
- fluoro: CC(CF)CC(=O)O, CC([CH]F)CC(=O)O + [H], 421
- trifluoromethyl: CC(CC(=O)O)CC(F)(F)F, CC([CH]C(F)(F)F)CC(=O)O + [H], 427
- H: CC(C)CC(=O)O, [CH2]C(C)CC(=O)O + [H], 427